**Electron affinities of radicals (calculated, gas phase, 298.15 K, ±0.6 kcal/mol)**

radical,anion,electron affinity (kcal/mol)
CNC(=O)[C](N)c1cccs1,CNC(=O)[C-](N)c1cccs1,30.6
COC(=O)C(N)C(=O)N[CH]C(N)=O,COC(=O)C(N)C(=O)N[CH-]C(N)=O,36.8
COC(=O)[C](N)C(=O)NCC(C)C,COC(=O)[C-](N)C(=O)NCC(C)C,37.8
COC(=O)[C](N)C(=O)NCC1CC1,COC(=O)[C-](N)C(=O)NCC1CC1,37.9
COC(=O)[C](N)C(=O)NCC(C)(C)C,COC(=O)[C-](N)C(=O)NCC(C)(C)C,38.8
COC(=O)C(N)C(=O)N[CH]C(=O)O,COC(=O)C(N)C(=O)N[CH-]C(=O)O,41.9
COC(=O)C([NH])C(=O)NCC1CC1,COC(=O)C([NH-])C(=O)NCC1CC1,43.4
COC(=O)C([NH])C(=O)NCC(C)C,COC(=O)C([NH-])C(=O)NCC(C)C,43.9
COC(=O)C([NH])C(=O)NCC(C)(C)C,COC(=O)C([NH-])C(=O)NCC(C)(C)C,44.8
CNC(=O)C([NH])c1cccs1,CNC(=O)C([NH-])c1cccs1,45.1
COC(=O)[C](N)C(=O)NCC=O,COC(=O)[C-](N)C(=O)NCC=O,45.2
COC(=O)[C](N)C(=O)NCCl,COC(=O)[C-](N)C(=O)NCCl,46.8
COC(=O)[C](N)C(=O)NCC(N)=O,COC(=O)[C-](N)C(=O)NCC(N)=O,47.3
COC(=O)C([NH])C(=O)NCC=O,COC(=O)C([NH-])C(=O)NCC=O,47.9
COC(=O)C(N)C(=O)N[CH]C=O,COC(=O)C(N)C(=O)N[CH-]C=O,49.2
COC(=O)[C](N)C(=O)NCC(=O)O,COC(=O)[C-](N)C(=O)NCC(=O)O,51.0
C[N]C(=O)C(N)c1cccs1,C[N-]C(=O)C(N)c1cccs1,69.4
COC(=O)C(N)C(=O)[N]CC(C)C,COC(=O)C(N)C(=O)[N-]CC(C)C,73.3
COC(=O)C(N)C(=O)[N]CC(C)(C)C,COC(=O)C(N)C(=O)[N-]CC(C)(C)C,74.1
COC(=O)C(N)C(=O)[N]CC1CC1,COC(=O)C(N)C(=O)[N-]CC1CC1,74.3
COC(=O)C(N)C(=O)NCC([NH])=O,COC(=O)C(N)C(=O)NCC([NH-])=O,79.4
COC(=O)C(N)C(=O)[N]CC(N)=O,COC(=O)C(N)C(=O)[N-]CC(N)=O,84.3
COC(=O)C(N)C(=O)[N]CCl,COC(=O)C(N)C(=O)[N-]CCl,85.7
COC(=O)C(N)C(=O)[N]CC(=O)O,COC(=O)C(N)C(=O)[N-]CC(=O)O,92.4
COC(=O)C(N)C(=O)NCC([O])=O,COC(=O)C(N)C(=O)NCC(=O)[O-],98.2